Enthalpies of homolysis, computed (isolated molecules, 298.15 K, ±2 kJ/mol)

N#CCCCCN[N+](=O)[O-]

bond	radicals formed	enthalpy of homolysis (kJ/mol)
C-C	[C]#N + [CH2]CCCN[N+](=O)[O-]	509.2
N-H	N#CCCCC[N][N+](=O)[O-] + hydrogen atom ([H])	420.6
C-H	N#CC[CH]CCN[N+](=O)[O-] + hydrogen atom ([H])	417.3
C-H	N#CCC[CH]CN[N+](=O)[O-] + hydrogen atom ([H])	413.6
C-H	N#CCCC[CH]N[N+](=O)[O-] + hydrogen atom ([H])	397.1
C-H	N#C[CH]CCCN[N+](=O)[O-] + hydrogen atom ([H])	388.9
C-C	[CH2]CC#N + [CH2]CN[N+](=O)[O-]	384.4
C-N	[CH2]CCCC#N + [NH][N+](=O)[O-]	381.8
C-C	[CH2]CCC#N + [CH2]N[N+](=O)[O-]	354.0
C-C	[CH2]C#N + [CH2]CCN[N+](=O)[O-]	348.2
N-N	N#CCCCC[NH] + O=[N+][O-]	210.5

CP(C)(=O)C1CC(c2ccccc2)CO1

bond	radicals formed	enthalpy of homolysis (kJ/mol)
C-H	CP(C)(=O)C1CC(c2cc[c]cc2)CO1 + hydrogen atom ([H])	471.8
C-H	CP(C)(=O)C1CC(c2c[c]ccc2)CO1 + hydrogen atom ([H])	470.6
C-H	CP(C)(=O)C1CC(c2[c]cccc2)CO1 + hydrogen atom ([H])	470.6
C-H	[CH2]P(C)(=O)C1CC(c2ccccc2)CO1 + hydrogen atom ([H])	429.2
C-C	CP(C)(=O)C1C[CH]CO1 + phenyl radical ([c]1ccccc1)	427.3
C-H	CP(C)(=O)C1[CH]C(c2ccccc2)CO1 + hydrogen atom ([H])	406.7
C-H	CP(C)(=O)C1CC(c2ccccc2)[CH]O1 + hydrogen atom ([H])	397.3
C-H	CP(C)(=O)[C]1CC(c2ccccc2)CO1 + hydrogen atom ([H])	376.6
C-H	CP(C)(=O)C1C[C](c2ccccc2)CO1 + hydrogen atom ([H])	361.8
C-P	methyl radical ([CH3]) + C[P](=O)C1CC(c2ccccc2)CO1	358.5
C-P	C[P](C)=O + [CH]1CC(c2ccccc2)CO1	332.2